Computed enthalpies of isomers (gas phase, 298.15 K)

C13H23BN2O2 (±1.2 kJ/mol):

{"isomer": "CC(C)(C)[C@@]1(B(O)O)C[C@@H](C#N)[C@H]2NCCC[C@H]21", "relative_enthalpy_kj_per_mol": 32}
{"isomer": "CC(C)(C)[C@@]1(B(O)O)C[C@@H](C#N)[C@@H]2NCCC[C@@H]21", "relative_enthalpy_kj_per_mol": 0}
{"isomer": "CC(C)(C)[C@@]1(B(O)O)C[C@H](C#N)[C@@H]2NCCC[C@H]21", "relative_enthalpy_kj_per_mol": 23}
{"isomer": "CC(C)(C)[C@@]1(B(O)O)C[C@@H](C#N)[C@@H]2NCCC[C@H]21", "relative_enthalpy_kj_per_mol": 28}

C9H8N2O4 (±3 kJ/mol):

{"isomer": "O=Cc1cccc(C(=O)NC[N+](=O)[O-])c1", "relative_enthalpy_kj_per_mol": 326}
{"isomer": "O=C[C@@H](NC(=O)c1ccccc1)[N+](=O)[O-]", "relative_enthalpy_kj_per_mol": 348}
{"isomer": "CC(=O)c1c(C(N)=O)ccnc1C(=O)O", "relative_enthalpy_kj_per_mol": 0}
{"isomer": "O=C1OC[C@@H](c2ccncc2)[C@@H]1[N+](=O)[O-]", "relative_enthalpy_kj_per_mol": 369}

C6H11NO3 (±0.8 kJ/mol):

{"isomer": "CC[C@@H]1CO[C@H](ON=O)C1", "relative_enthalpy_kj_per_mol": 2}
{"isomer": "CC[C@@H]1CO[C@@H](ON=O)C1", "relative_enthalpy_kj_per_mol": 0}